## Computed bond dissociation enthalpies (gas phase, 298.15 K, machine-learned potential, ±0.5 kcal/mol)

### NC(CBr)C[N+](=O)[O-]

{"bond": "C-N", "radicals_formed": "[CH2]C(N)CBr + O=[N+][O-]", "bond_dissociation_enthalpy_kcal_per_mol": 61.5}
{"bond": "C-Br", "radicals_formed": "[CH2]C(N)C[N+](=O)[O-] + bromine atom, [Br]", "bond_dissociation_enthalpy_kcal_per_mol": 72.1}
{"bond": "C-C", "radicals_formed": "N[CH]CBr + [CH2][N+](=O)[O-]", "bond_dissociation_enthalpy_kcal_per_mol": 77.5}
{"bond": "C-C", "radicals_formed": "N[CH]C[N+](=O)[O-] + [CH2]Br", "bond_dissociation_enthalpy_kcal_per_mol": 80.1}
{"bond": "C-N", "radicals_formed": "amino radical, [NH2] + O=[N+]([O-])C[CH]CBr", "bond_dissociation_enthalpy_kcal_per_mol": 85.1}
{"bond": "C-H", "radicals_formed": "N[C](CBr)C[N+](=O)[O-] + hydrogen atom, [H]", "bond_dissociation_enthalpy_kcal_per_mol": 85.3}
{"bond": "C-H", "radicals_formed": "NC([CH][N+](=O)[O-])CBr + hydrogen atom, [H]", "bond_dissociation_enthalpy_kcal_per_mol": 98.0}
{"bond": "C-H", "radicals_formed": "NC([CH]Br)C[N+](=O)[O-] + hydrogen atom, [H]", "bond_dissociation_enthalpy_kcal_per_mol": 99.6}
{"bond": "N-H", "radicals_formed": "[NH]C(CBr)C[N+](=O)[O-] + hydrogen atom, [H]", "bond_dissociation_enthalpy_kcal_per_mol": 102.4}

### NC(CC(=O)O)CC(F)(F)F

{"bond": "C-C", "radicals_formed": "N[CH]CC(F)(F)F + [CH2]C(=O)O", "bond_dissociation_enthalpy_kcal_per_mol": 79.2}
{"bond": "C-C", "radicals_formed": "N[CH]CC(=O)O + [CH2]C(F)(F)F", "bond_dissociation_enthalpy_kcal_per_mol": 85.3}
{"bond": "C-N", "radicals_formed": "amino radical, [NH2] + O=C(O)C[CH]CC(F)(F)F", "bond_dissociation_enthalpy_kcal_per_mol": 87.4}
{"bond": "C-H", "radicals_formed": "N[C](CC(=O)O)CC(F)(F)F + hydrogen atom, [H]", "bond_dissociation_enthalpy_kcal_per_mol": 91.1}
{"bond": "C-C", "radicals_formed": "[CH2]C(N)CC(F)(F)F + O=[C]O", "bond_dissociation_enthalpy_kcal_per_mol": 94.4}
{"bond": "C-H", "radicals_formed": "NC([CH]C(=O)O)CC(F)(F)F + hydrogen atom, [H]", "bond_dissociation_enthalpy_kcal_per_mol": 97.2}
{"bond": "C-C", "radicals_formed": "[CH2]C(N)CC(=O)O + F[C](F)F", "bond_dissociation_enthalpy_kcal_per_mol": 101.0}
{"bond": "C-H", "radicals_formed": "NC([CH]C(F)(F)F)CC(=O)O + hydrogen atom, [H]", "bond_dissociation_enthalpy_kcal_per_mol": 101.9}
{"bond": "N-H", "radicals_formed": "[NH]C(CC(=O)O)CC(F)(F)F + hydrogen atom, [H]", "bond_dissociation_enthalpy_kcal_per_mol": 102.8}
{"bond": "C-O", "radicals_formed": "NC(C[C]=O)CC(F)(F)F + hydroxyl radical, [OH]", "bond_dissociation_enthalpy_kcal_per_mol": 110.2}
{"bond": "O-H", "radicals_formed": "NC(CC([O])=O)CC(F)(F)F + hydrogen atom, [H]", "bond_dissociation_enthalpy_kcal_per_mol": 111.0}
{"bond": "C-F", "radicals_formed": "NC(C[C](F)F)CC(=O)O + fluorine atom, [F]", "bond_dissociation_enthalpy_kcal_per_mol": 126.8}

### NC(CC(=O)O)CC1CC1

{"bond": "C-C", "radicals_formed": "N[CH]CC(=O)O + [CH2]C1CC1", "bond_dissociation_enthalpy_kcal_per_mol": 80.8}
{"bond": "C-C", "radicals_formed": "N[CH]CC1CC1 + [CH2]C(=O)O", "bond_dissociation_enthalpy_kcal_per_mol": 81.0}
{"bond": "C-N", "radicals_formed": "amino radical, [NH2] + O=C(O)C[CH]CC1CC1", "bond_dissociation_enthalpy_kcal_per_mol": 88.7}
{"bond": "C-H", "radicals_formed": "N[C](CC(=O)O)CC1CC1 + hydrogen atom, [H]", "bond_dissociation_enthalpy_kcal_per_mol": 91.5}
{"bond": "C-C", "radicals_formed": "[CH2]C(N)CC1CC1 + O=[C]O", "bond_dissociation_enthalpy_kcal_per_mol": 95.5}
{"bond": "C-H", "radicals_formed": "NC([CH]C(=O)O)CC1CC1 + hydrogen atom, [H]", "bond_dissociation_enthalpy_kcal_per_mol": 96.1}
{"bond": "C-H", "radicals_formed": "NC([CH]C1CC1)CC(=O)O + hydrogen atom, [H]", "bond_dissociation_enthalpy_kcal_per_mol": 98.0}
{"bond": "C-C", "radicals_formed": "[CH2]C(N)CC(=O)O + [CH]1CC1", "bond_dissociation_enthalpy_kcal_per_mol": 99.8}
{"bond": "N-H", "radicals_formed": "[NH]C(CC(=O)O)CC1CC1 + hydrogen atom, [H]", "bond_dissociation_enthalpy_kcal_per_mol": 102.2}
{"bond": "C-H", "radicals_formed": "NC(C[C]1CC1)CC(=O)O + hydrogen atom, [H]", "bond_dissociation_enthalpy_kcal_per_mol": 106.0}
{"bond": "C-H", "radicals_formed": "NC(CC(=O)O)CC1[CH]C1 + hydrogen atom, [H]", "bond_dissociation_enthalpy_kcal_per_mol": 109.3}
{"bond": "C-O", "radicals_formed": "NC(C[C]=O)CC1CC1 + hydroxyl radical, [OH]", "bond_dissociation_enthalpy_kcal_per_mol": 110.8}
{"bond": "O-H", "radicals_formed": "NC(CC([O])=O)CC1CC1 + hydrogen atom, [H]", "bond_dissociation_enthalpy_kcal_per_mol": 111.1}

### NC(CC(=O)O)C[N+](=O)[O-]

{"bond": "C-N", "radicals_formed": "[CH2]C(N)CC(=O)O + O=[N+][O-]", "bond_dissociation_enthalpy_kcal_per_mol": 61.8}
{"bond": "C-C", "radicals_formed": "N[CH]C[N+](=O)[O-] + [CH2]C(=O)O", "bond_dissociation_enthalpy_kcal_per_mol": 77.0}
{"bond": "C-C", "radicals_formed": "N[CH]CC(=O)O + [CH2][N+](=O)[O-]", "bond_dissociation_enthalpy_kcal_per_mol": 83.3}
{"bond": "C-N", "radicals_formed": "amino radical, [NH2] + O=C(O)C[CH]C[N+](=O)[O-]", "bond_dissociation_enthalpy_kcal_per_mol": 87.4}
{"bond": "C-H", "radicals_formed": "N[C](CC(=O)O)C[N+](=O)[O-] + hydrogen atom, [H]", "bond_dissociation_enthalpy_kcal_per_mol": 90.8}
{"bond": "C-C", "radicals_formed": "[CH2]C(N)C[N+](=O)[O-] + O=[C]O", "bond_dissociation_enthalpy_kcal_per_mol": 94.7}
{"bond": "C-H", "radicals_formed": "NC([CH]C(=O)O)C[N+](=O)[O-] + hydrogen atom, [H]", "bond_dissociation_enthalpy_kcal_per_mol": 97.5}
{"bond": "C-H", "radicals_formed": "NC([CH][N+](=O)[O-])CC(=O)O + hydrogen atom, [H]", "bond_dissociation_enthalpy_kcal_per_mol": 97.8}
{"bond": "N-H", "radicals_formed": "[NH]C(CC(=O)O)C[N+](=O)[O-] + hydrogen atom, [H]", "bond_dissociation_enthalpy_kcal_per_mol": 103.6}
{"bond": "C-O", "radicals_formed": "NC(C[C]=O)C[N+](=O)[O-] + hydroxyl radical, [OH]", "bond_dissociation_enthalpy_kcal_per_mol": 110.8}
{"bond": "O-H", "radicals_formed": "NC(CC([O])=O)C[N+](=O)[O-] + hydrogen atom, [H]", "bond_dissociation_enthalpy_kcal_per_mol": 111.8}

### NC(CC(F)(F)F)CC(F)(F)F

{"bond": "C-C", "radicals_formed": "N[CH]CC(F)(F)F + [CH2]C(F)(F)F", "bond_dissociation_enthalpy_kcal_per_mol": 83.8}
{"bond": "C-N", "radicals_formed": "amino radical, [NH2] + FC(F)(F)C[CH]CC(F)(F)F", "bond_dissociation_enthalpy_kcal_per_mol": 85.8}
{"bond": "C-H", "radicals_formed": "N[C](CC(F)(F)F)CC(F)(F)F + hydrogen atom, [H]", "bond_dissociation_enthalpy_kcal_per_mol": 90.1}
{"bond": "C-C", "radicals_formed": "[CH2]C(N)CC(F)(F)F + F[C](F)F", "bond_dissociation_enthalpy_kcal_per_mol": 100.6}
{"bond": "N-H", "radicals_formed": "[NH]C(CC(F)(F)F)CC(F)(F)F + hydrogen atom, [H]", "bond_dissociation_enthalpy_kcal_per_mol": 102.4}
{"bond": "C-H", "radicals_formed": "NC([CH]C(F)(F)F)CC(F)(F)F + hydrogen atom, [H]", "bond_dissociation_enthalpy_kcal_per_mol": 102.5}
{"bond": "C-F", "radicals_formed": "NC(C[C](F)F)CC(F)(F)F + fluorine atom, [F]", "bond_dissociation_enthalpy_kcal_per_mol": 126.6}

### NC(CC1CC1)C[N+](=O)[O-]

{"bond": "C-N", "radicals_formed": "[CH2]C(N)CC1CC1 + O=[N+][O-]", "bond_dissociation_enthalpy_kcal_per_mol": 62.7}
{"bond": "C-C", "radicals_formed": "N[CH]C[N+](=O)[O-] + [CH2]C1CC1", "bond_dissociation_enthalpy_kcal_per_mol": 77.3}
{"bond": "C-C", "radicals_formed": "N[CH]CC1CC1 + [CH2][N+](=O)[O-]", "bond_dissociation_enthalpy_kcal_per_mol": 83.9}
{"bond": "C-N", "radicals_formed": "amino radical, [NH2] + O=[N+]([O-])C[CH]CC1CC1", "bond_dissociation_enthalpy_kcal_per_mol": 86.0}
{"bond": "C-H", "radicals_formed": "N[C](CC1CC1)C[N+](=O)[O-] + hydrogen atom, [H]", "bond_dissociation_enthalpy_kcal_per_mol": 88.9}
{"bond": "C-H", "radicals_formed": "NC([CH][N+](=O)[O-])CC1CC1 + hydrogen atom, [H]", "bond_dissociation_enthalpy_kcal_per_mol": 97.3}
{"bond": "C-H", "radicals_formed": "NC([CH]C1CC1)C[N+](=O)[O-] + hydrogen atom, [H]", "bond_dissociation_enthalpy_kcal_per_mol": 98.0}
{"bond": "C-C", "radicals_formed": "[CH2]C(N)C[N+](=O)[O-] + [CH]1CC1", "bond_dissociation_enthalpy_kcal_per_mol": 99.9}
{"bond": "N-H", "radicals_formed": "[NH]C(CC1CC1)C[N+](=O)[O-] + hydrogen atom, [H]", "bond_dissociation_enthalpy_kcal_per_mol": 101.0}
{"bond": "C-H", "radicals_formed": "NC(C[C]1CC1)C[N+](=O)[O-] + hydrogen atom, [H]", "bond_dissociation_enthalpy_kcal_per_mol": 106.0}
{"bond": "C-H", "radicals_formed": "NC(CC1[CH]C1)C[N+](=O)[O-] + hydrogen atom, [H]", "bond_dissociation_enthalpy_kcal_per_mol": 108.8}